Enthalpies of isomers, computed (isolated molecules, 298.15 K, ±1.9 kJ/mol)

**C12H11NO**

isomer	ΔH relative to the lowest isomer listed (kJ/mol)
CC(=O)c1ccc2cccc(N)c2c1	0
OCc1cnccc1-c1ccccc1	78
COc1ccc(-c2cccnc2)cc1	99
COc1cnccc1-c1ccccc1	107
N#CCCC(=O)/C=C/c1ccccc1	112
CC(=O)/C=C/Cc1ccc(C#N)cc1	116
N/C=C\c1cccc(-c2ccco2)c1	134
CO/C=C/C=C/c1ccc(C#N)cc1	194
N#Cc1ccc(/C=C/C[C@@H]2CO2)cc1	234
C#CC[C@@H]1NC(=O)[C@@H]1c1ccccc1	238
N#Cc1ccc(CC=C=CCO)cc1	243
C#C/C=C\[C@@H](OC=C)c1ccncc1	381

**C17H23N3O3S**

isomer	ΔH relative to the lowest isomer listed (kJ/mol)
O=C(N[C@@H]1CCOCS1)N[C@@H]1CCOC[C@H]1/C=C\c1ccccn1	0
O=C(N[C@@H]1CCOCS1)N[C@@H]1CCOC[C@@H]1/C=C\c1ccccn1	22
O=C(N[C@H]1CCOCS1)N[C@@H]1CCOC[C@@H]1/C=C/c1ccccn1	24
O=C(N[C@@H]1CCOCS1)N[C@@H]1CCOC[C@@H]1/C=C/c1ccccn1	31

**C5H10N2O3**

isomer	ΔH relative to the lowest isomer listed (kJ/mol)
COC(=O)CNCC(N)=O	0
CC(=O)COC(=O)NCN	1
NC(=O)[C@@H]1CN(O)CCO1	173
CCCC(=O)NC[N+](=O)[O-]	249
CN1CCO[C@@H]([N+](=O)[O-])C1	366